# Computed conformers (isolated molecules, atoms numbered as in the SMILES, hydrogens last, from a machine-learned potential, ±0.004 eV)

## Sc1ncn(Cc2ncns2)n1

conformer,shape,energy above the lowest (eV)
1,H13-S1-C2-N3 -1°; C4-N5-C6-C7 109°; N5-C6-C7-N8 -147°,0.000
2,H13-S1-C2-N3 179°; C4-N5-C6-C7 -111°; N5-C6-C7-N8 149°,0.004

## Sc1nn[nH]n1

conformer,shape,energy above the lowest (eV)
1,H7-S1-C2-N3 1°,0.000
2,H7-S1-C2-N3 -180°,0.020